**Computed bond dissociation enthalpies (gas phase, 298.15 K, some bonds left out, machine-learned potential, ±0.5 kcal/mol)**

CCCCOP(=O)(OC)OC

bond,radicals formed,bond dissociation enthalpy (kcal/mol)
O-P,CCCCO[P](=O)OC + C[O],113.7
O-P,CCCC[O] + CO[P](=O)OC,113.4
C-H,[CH2]CCCOP(=O)(OC)OC + [H],101.3
C-H,CC[CH]COP(=O)(OC)OC + [H],100.0
C-H,[CH2]OP(=O)(OC)OCCCC + [H],99.8
C-H,CCC[CH]OP(=O)(OC)OC + [H],98.5
C-H,C[CH]CCOP(=O)(OC)OC + [H],98.4
C-O,[CH2]CCC + COP([O])(=O)OC,92.8
C-O,CCCCOP([O])(=O)OC + [CH3],91.7
C-C,[CH2]CC + [CH2]OP(=O)(OC)OC,90.7
C-C,[CH2]C + [CH2]COP(=O)(OC)OC,90.6
C-C,[CH3] + [CH2]CCOP(=O)(OC)OC,89.9

CC(=O)NCNC(=O)CS

bond,radicals formed,bond dissociation enthalpy (kcal/mol)
N-H,CC(=O)NC[N]C(=O)CS + [H],112.1
N-H,CC(=O)[N]CNC(=O)CS + [H],108.7
C-N,CC(=O)NC[NH] + O=[C]CS,100.2
C-N,C[C]=O + [NH]CNC(=O)CS,99.7
C-H,[CH2]C(=O)NCNC(=O)CS + [H],98.3
C-N,[CH2]NC(C)=O + [NH]C(=O)CS,95.2
C-N,CC([NH])=O + [CH2]NC(=O)CS,92.9
C-H,CC(=O)N[CH]NC(=O)CS + [H],92.8
C-C,[CH3] + O=[C]NCNC(=O)CS,89.3
S-H,CC(=O)NCNC(=O)C[S] + [H],87.2
C-H,CC(=O)NCNC(=O)[CH]S + [H],85.1
C-C,CC(=O)NCN[C]=O + [CH2]S,82.5
C-S,[CH2]C(=O)NCNC(C)=O + [SH],70.9

CSCCCCCCN

bond,radicals formed,bond dissociation enthalpy (kcal/mol)
N-H,CSCCCCCC[NH] + [H],99.9
C-H,CSCCCC[CH]CN + [H],99.3
C-H,CSCCC[CH]CCN + [H],97.9
C-H,CSCC[CH]CCCN + [H],97.8
C-H,CSC[CH]CCCCN + [H],97.8
C-H,[CH2]SCCCCCCN + [H],93.3
C-H,CSCCCCC[CH]N + [H],92.1
C-C,[CH2]CCCSC + [CH2]CN,89.0
C-C,[CH2]CCSC + [CH2]CCN,88.7
C-C,[CH2]CSC + [CH2]CCCN,88.1
C-N,[CH2]CCCCCSC + [NH2],85.4
C-C,[CH2]CCCCSC + [CH2]N,81.8
C-C,[CH2]SC + [CH2]CCCCN,81.5
C-S,C[S] + [CH2]CCCCCN,73.1
C-S,[CH3] + NCCCCCC[S],73.0

CP(C)N1C(=O)CC(=O)NC1=O

bond,radicals formed,bond dissociation enthalpy (kcal/mol)
N-H,CP(C)N1C(=O)CC(=O)[N]C1=O + [H],118.2
C-H,[CH2]P(C)N1C(=O)CC(=O)NC1=O + [H],98.6
N-P,C[P]C + O=C1CC(=O)NC(=O)[N]1,93.2
C-H,CP(C)N1C(=O)[CH]C(=O)NC1=O + [H],91.3
C-P,[CH3] + C[P]N1C(=O)CC(=O)NC1=O,73.1